## Computed isomers of C8H13N2PS2 (isolated molecules, 298.15 K, machine-learned potential, ±0.2 kcal/mol)

isomer	relative enthalpy (kcal/mol)
CS/C(=C\P(C)C)N1[C@@H](C#N)[C@H]1S	2.2
CS/C(=C\P(C)C)N1[C@H](S)[C@H]1C#N	2.2
CS/C(=C/P(C)C)N1[C@H](S)[C@H]1C#N	0.4
CS/C(=C/P(C)C)N1[C@@H](C#N)[C@H]1S	0.0